Calculated positions (pm) and forces (nN, ±0.014), one bond to hydrogen stretched or pressed. Atoms in the order of the SMILES, hydrogens last

molecule	bond	relaxed length (pm)	length (pm)	force on H, away from its neighbour (nN)	energy above the relaxed shape (zJ)
C=CC(C=C)C[C@H](C=C)c1ccc(C#N)cc1	C5–H23	108.2	99.7	6.114	24
CC(C)/C=C/C[SiH3]	C1–H9	109.2	100.4	5.893	24

C=CC(C=C)C[C@H](C=C)c1ccc(C#N)cc1:

C1: at (299.9, 23.8, -93.4); force (-0.019, -0.005, 0.030)
C2: at (262.8, 72.5, 24.9); force (0.028, 0.004, -0.026)
C3: at (159.1, 10.4, 113.9); force (-0.027, -0.029, -0.015)
C4: at (218.6, -24.3, 247.3); force (0.083, 0.059, 0.151)
C5: at (219.4, -146.8, 299.7); force (2.266, 4.570, 2.849)
C6: at (40.3, 105.8, 134.1); force (0.030, 0.051, 0.002)
C7: at (-33.3, 141.9, 4.3); force (-0.034, -0.034, 0.016)
C8: at (-139.2, 245.1, 32.9); force (-0.060, 0.013, -0.026)
C9: at (-267.6, 239.9, -2.3); force (0.050, -0.048, -0.015)
C10: at (-86.6, 19.9, -66.7); force (0.005, 0.013, 0.042)
C11: at (-166.8, -73.1, 0.0); force (-0.004, -0.040, -0.064)
C12: at (-215.3, -185.3, -65.4); force (0.018, 0.056, 0.047)
C13: at (-183.9, -206.1, -199.9); force (0.004, 0.009, -0.013)
C14: at (-233.6, -322.0, -268.1); force (-0.019, -0.058, -0.038)
N15: at (-273.6, -415.7, -323.3); force (0.017, 0.040, 0.029)
C16: at (-104.4, -113.9, -267.9); force (0.006, 0.025, -0.026)
C17: at (-56.5, -2.0, -201.0); force (-0.015, -0.044, -0.016)
H18: at (375.7, 72.4, -153.1); force (0.006, 0.006, -0.008)
H19: at (255.5, -66.7, -132.9); force (0.004, -0.003, 0.000)
H20: at (309.3, 163.5, 62.1); force (-0.010, -0.005, -0.005)
H21: at (123.1, -81.5, 66.9); force (0.000, 0.013, 0.000)
H22: at (262.1, 58.0, 303.2); force (0.002, 0.041, -0.016)
H23: at (180.5, -224.2, 250.4); force (-2.388, -4.749, -3.021)
H24: at (262.4, -166.1, 396.8); force (0.054, 0.097, 0.058)
H25: at (-29.5, 61.1, 205.2); force (-0.020, -0.017, 0.008)
H26: at (76.3, 198.2, 180.4); force (-0.006, -0.025, -0.015)
H27: at (40.1, 188.3, -62.2); force (0.026, 0.017, -0.017)
H28: at (-103.6, 331.9, 87.4); force (0.008, 0.010, 0.015)
H29: at (-334.8, 320.6, 23.0); force (-0.010, 0.010, 0.005)
H30: at (-308.7, 156.2, -57.3); force (0.012, 0.027, 0.023)
H31: at (-192.2, -57.4, 103.8); force (-0.008, 0.006, 0.027)
H32: at (-277.1, -256.9, -13.3); force (-0.014, -0.017, 0.004)
H33: at (-80.7, -130.2, -372.1); force (0.004, -0.002, 0.017)
H34: at (5.8, 69.0, -253.6); force (0.008, 0.013, -0.003)

CC(C)/C=C/C[SiH3]:

C1: at (76.0, 235.1, 0.0); force (2.668, -1.737, -4.511)
C2: at (-12.0, 138.8, -79.4); force (0.124, -0.085, -0.129)
C3: at (-139.6, 208.5, -125.5); force (-0.032, 0.047, -0.019)
C4: at (-44.8, 17.7, 2.8); force (0.031, -0.032, -0.013)
C5: at (-11.3, -107.5, -29.2); force (-0.018, 0.073, -0.018)
C6: at (-39.5, -228.3, 54.7); force (-0.028, 0.009, -0.018)
Si7: at (118.0, -293.9, 132.7); force (0.016, -0.029, -0.007)
H8: at (101.5, 322.6, -59.8); force (0.065, -0.034, -0.099)
H9: at (27.7, 267.0, 82.0); force (-2.847, 1.848, 4.818)
H10: at (168.3, 186.8, 31.8); force (0.052, -0.021, -0.103)
H11: at (43.5, 105.5, -167.6); force (-0.032, -0.016, 0.002)
H12: at (-199.0, 240.1, -39.6); force (-0.004, 0.005, 0.004)
H13: at (-116.4, 297.3, -184.5); force (0.006, -0.009, 0.011)
H14: at (-201.0, 142.1, -186.2); force (-0.002, -0.003, 0.013)
H15: at (-99.8, 35.9, 94.9); force (-0.011, -0.011, 0.019)
H16: at (43.8, -124.3, -121.3); force (0.002, -0.006, 0.013)
H17: at (-111.0, -204.2, 133.6); force (0.007, 0.000, 0.009)
H18: at (-83.7, -307.7, -5.9); force (0.005, -0.008, 0.008)
H19: at (218.4, -319.5, 27.3); force (0.004, 0.003, 0.005)
H20: at (172.6, -194.4, 226.9); force (-0.002, 0.007, 0.008)
H21: at (92.5, -420.2, 205.1); force (-0.005, 0.002, 0.009)